Calculated reaction thermochemistry (isolated molecules, 298.15 K, ±0.03 eV)

reaction: type; heat of reaction (eV); ΔG (eV)
COCC(C)O + chlorine, ClCl -> COCC(O)CCl + hydrogen chloride, Cl: chlorination of a saturated carbon; -1.207; -1.183
COCC(C)O -> CC=COC + water, O: loss of water; 0.400; -0.075
c1ccc2c(c1)NCN2 + chlorine, ClCl -> Clc1cccc2c1NCN2 + hydrogen chloride, Cl: chlorination of the aromatic ring; -1.320; -1.301
c1ccc2c(c1)NCN2 + chlorine, ClCl -> Clc1ccc2c(c1)NCN2 + hydrogen chloride, Cl: chlorination of the aromatic ring; -1.276; -1.258